# Computed vibrations of CCOc1c(N)n[nH]c1OC, C6H11N3O2 (gas phase, harmonic)

Frequencies (harmonic, cm-1): 34, 53, 102, 119, 169, 202, 216, 226, 242, 250, 303, 317, 392, 434, 451, 544, 626, 661, 698, 752, 792, 818, 824, 917, 1032, 1077, 1091, 1125, 1147, 1185, 1188, 1198, 1224, 1293, 1306, 1333, 1401, 1432, 1466, 1481, 1492, 1501, 1507, 1510, 1535, 1563, 1592, 1645, 1678, 3013, 3047, 3049, 3066, 3126, 3130, 3134, 3169, 3539, 3639, 3708
Zero-point energy: 477 kJ/mol
Entropy at 298.15 K (vibrations below 60 cm^-1 counted as 60): 449.8 J/(mol K)
Rotational constants (GHz): 1.309, 1.058, 0.613